## Geometry (calculated, gas phase, Å, at the energy minimum)

### C=C(C)[C@H]1C=C[C@@H](OC)C=C1, C10H14O

Rotational constants (GHz): 2.086, 0.751, 0.701

25
C=C(C)[C@H]1C=C[C@@H](OC)C=C1
C 2.93 -1.17 -1.03
C 1.77 -0.57 -0.77
C 1.25 0.56 -1.60
C 0.90 -1.01 0.40
C 0.75 0.10 1.40
C -0.43 0.55 1.83
C -1.75 0.00 1.38
O -2.63 1.04 0.94
C -2.16 1.74 -0.20
C -1.60 -1.08 0.35
C -0.42 -1.53 -0.08
H 3.54 -0.87 -1.86
H 3.28 -1.99 -0.42
H 0.28 0.31 -2.04
H 1.09 1.45 -0.99
H 1.94 0.80 -2.41
H 1.44 -1.83 0.88
H 1.66 0.54 1.77
H -0.47 1.36 2.55
H -2.28 -0.41 2.25
H -2.92 2.48 -0.44
H -1.21 2.24 0.01
H -2.02 1.07 -1.05
H -2.52 -1.49 -0.04
H -0.39 -2.32 -0.82

### C[Si](C)(C)C(F)(F)[C@@H]1CC[C@H](S)CC[C@@H]1COc1cn[nH]n1, C14H25F2N3OSSi

Rotational constants (GHz): 0.268, 0.159, 0.113

47
C[Si](C)(C)C(F)(F)[C@@H]1CC[C@H](S)CC[C@@H]1COc1cn[nH]n1
C 3.47 1.53 1.24
Si 2.44 2.14 -0.19
C 3.50 2.37 -1.70
C 1.54 3.70 0.27
C 1.10 0.85 -0.71
F 0.51 1.40 -1.84
F 1.74 -0.29 -1.16
C 0.01 0.47 0.28
C 0.57 -0.39 1.41
C 0.09 0.08 2.78
C -1.38 -0.20 3.08
S -1.66 -1.97 3.45
C -2.36 0.21 1.98
C -2.27 -0.60 0.68
C -1.26 -0.11 -0.37
C -0.96 -1.23 -1.35
O -2.23 -1.68 -1.86
C -2.15 -2.68 -2.74
C -3.24 -3.27 -3.42
N -2.76 -4.22 -4.21
N -1.46 -4.17 -4.00
N -1.03 -3.26 -3.12
H 3.91 0.55 1.03
H 2.89 1.45 2.17
H 4.29 2.23 1.42
H 2.91 2.74 -2.54
H 3.96 1.42 -1.99
H 4.30 3.08 -1.50
H 0.94 3.58 1.18
H 0.87 4.01 -0.53
H 2.24 4.51 0.45
H -0.30 1.43 0.71
H 1.66 -0.36 1.40
H 0.31 -1.44 1.26
H 0.70 -0.38 3.57
H 0.25 1.16 2.85
H -1.65 0.34 3.98
H -0.95 -1.99 4.58
H -2.23 1.28 1.78
H -3.37 0.09 2.38
H -3.25 -0.61 0.20
H -2.05 -1.64 0.92
H -1.72 0.70 -0.95
H -0.35 -0.91 -2.18
H -0.46 -2.07 -0.85
H -4.29 -3.05 -3.36
H -0.82 -4.78 -4.47

### CN(/C=C\c1ccc(Cl)cc1)CC=O, C11H12ClNO

Rotational constants (GHz): 1.397, 0.265, 0.262

26
CN(/C=C\c1ccc(Cl)cc1)CC=O
C 3.06 -1.32 -0.07
N 1.72 -0.74 -0.03
C 1.63 0.43 0.72
C 0.52 1.11 1.07
C -0.89 0.73 0.87
C -1.86 1.73 0.81
C -3.21 1.42 0.67
C -3.60 0.09 0.61
Cl -5.27 -0.31 0.43
C -2.65 -0.93 0.70
C -1.31 -0.60 0.83
C 1.06 -0.74 -1.31
C 1.64 0.20 -2.34
O 2.56 0.95 -2.13
H 3.01 -2.30 -0.55
H 3.41 -1.48 0.95
H 3.77 -0.69 -0.60
H 2.58 0.84 1.04
H 0.68 2.05 1.58
H -1.56 2.77 0.86
H -3.96 2.20 0.61
H -2.97 -1.96 0.67
H -0.58 -1.39 0.91
H 1.08 -1.75 -1.74
H -0.00 -0.49 -1.21
H 1.15 0.17 -3.33

### CC(=O)Nc1ccnc(NC(=O)Nc2ncon2)c1, C10H10N6O3

Rotational constants (GHz): 0.946, 0.164, 0.140

29
CC(=O)Nc1ccnc(NC(=O)Nc2ncon2)c1
C -1.71 3.26 -3.95
C -1.30 2.43 -2.75
O -1.78 2.59 -1.65
N -0.36 1.46 -3.05
C 0.19 0.50 -2.21
C 1.07 -0.42 -2.78
C 1.64 -1.39 -1.97
N 1.39 -1.49 -0.66
C 0.55 -0.60 -0.13
N 0.37 -0.81 1.24
C -0.39 -0.06 2.09
O -1.04 0.92 1.80
N -0.38 -0.49 3.42
C 0.25 -1.55 4.00
N 0.08 -1.78 5.35
C 0.81 -2.83 5.52
O 1.41 -3.28 4.42
N 1.03 -2.40 3.39
C -0.09 0.42 -0.85
H -2.49 2.73 -4.50
H -0.88 3.45 -4.62
H -2.12 4.20 -3.59
H -0.05 1.43 -4.01
H 1.31 -0.39 -3.83
H 2.32 -2.11 -2.38
H 0.89 -1.60 1.60
H -0.95 0.07 4.03
H 0.98 -3.38 6.43
H -0.76 1.10 -0.36

### C#C[C@@H](CCC(=O)O)N=O, C6H7NO3

Rotational constants (GHz): 2.060, 0.818, 0.675

17
C#C[C@@H](CCC(=O)O)N=O
C -0.46 -2.78 0.90
C 0.23 -1.83 0.62
C 1.06 -0.67 0.33
C 0.42 0.65 0.72
C -0.90 0.89 0.01
C -0.74 1.11 -1.47
O 0.29 1.07 -2.08
O -1.93 1.36 -2.06
N 2.40 -0.92 1.02
O 2.75 -0.01 1.72
H -1.07 -3.62 1.14
H 1.33 -0.67 -0.73
H 1.11 1.45 0.50
H 0.25 0.65 1.80
H -1.40 1.77 0.41
H -1.60 0.06 0.15
H -1.74 1.48 -3.00